Bond lengths and angles (calculated, isolated molecules, atoms numbered as in the SMILES, hydrogens last)

ClCCC[C@H](Cl)CCl

bond,length (Å)
Cl1-C2,1.791
C2-C3,1.515
C3-C4,1.524
C4-C5,1.515
C5-Cl6,1.801
C5-C7,1.516
C7-Cl8,1.784

angle,value (degrees)
Cl1-C2-C3,111.9
C2-C3-C4,114.7
C3-C4-C5,114.9
C4-C5-Cl6,110.5
C4-C5-C7,113.5
Cl6-C5-C7,105.9
C5-C7-Cl8,110.5

CC/C=C/CB(O)O

bond,length (Å)
C1-C2,1.527
C2-C3,1.497
C3=C4,1.336
C4-C5,1.498
C5-B6,1.582
B6-O7,1.361
B6-O8,1.364

angle,value (degrees)
C1-C2-C3,112.2
C2-C3-C4,124.9
C3-C4-C5,125.0
C4-C5-B6,112.8
C5-B6-O7,119.5
C5-B6-O8,121.8
O7-B6-O8,118.6

CC/C=C\CB(O)O

bond,length (Å)
C1-C2,1.527
C2-C3,1.499
C3=C4,1.339
C4-C5,1.500
C5-B6,1.583
B6-O7,1.361
B6-O8,1.363

angle,value (degrees)
C1-C2-C3,112.0
C2-C3-C4,126.4
C3-C4-C5,126.1
C4-C5-B6,113.3
C5-B6-O7,119.0
C5-B6-O8,122.3
O7-B6-O8,118.8

C#CC/C(O)=C/c1ccc([N+](=O)[O-])cc1

bond,length (Å)
C1#C2,1.205
C2-C3,1.463
C3-C4,1.510
C4-O5,1.357
C4=C6,1.342
C6-C7,1.459
C7:C8,1.403
C8:C9,1.384
C9:C10,1.386
C10-N11,1.464
N11=O12,1.223
N11-O13,1.223
C10:C14,1.386
C14:C15,1.387
C15:C7,1.404

angle,value (degrees)
C1-C2-C3,175.6
C2-C3-C4,111.6
C3-C4-O5,115.6
C3-C4-C6,121.9
O5-C4-C6,122.5
C4-C6-C7,129.1
C6-C7-C8,117.5
C6-C7-C15,124.3
C8-C7-C15,118.2
C7-C8-C9,121.7
C8-C9-C10,118.3
C9-C10-N11,119.0
C9-C10-C14,121.9
N11-C10-C14,119.1

CC(C)(C)[C@H]1N[C@@H]1Oc1ccccc1

bond,length (Å)
C1-C2,1.527
C2-C3,1.527
C2-C4,1.526
C2-C5,1.515
C5-N6,1.484
N6-C7,1.459
C7-O8,1.392
O8-C9,1.372
C9:C10,1.393
C10:C11,1.386
C11:C12,1.393
C12:C13,1.387
C13:C14,1.394
C7-C5,1.465
C14:C9,1.391

angle,value (degrees)
C1-C2-C3,110.1
C1-C2-C4,109.4
C1-C2-C5,107.7
C3-C2-C4,109.8
C3-C2-C5,108.1
C4-C2-C5,111.8
C2-C5-N6,117.8
C2-C5-C7,125.0
N6-C5-C7,59.3
C5-N6-C7,59.7
N6-C7-O8,118.8
N6-C7-C5,61.0
O8-C7-C5,115.9
C7-O8-C9,115.7

CC(C)(CO)C[N+](=O)[O-]

bond,length (Å)
C1-C2,1.527
C2-C3,1.524
C2-C4,1.533
C4-O5,1.414
C2-C6,1.532
C6-N7,1.491
N7=O8,1.219
N7-O9,1.228

angle,value (degrees)
C1-C2-C3,110.5
C1-C2-C4,109.5
C1-C2-C6,105.9
C3-C2-C4,108.9
C3-C2-C6,111.1
C4-C2-C6,111.0
C2-C4-O5,113.3
C2-C6-N7,111.8
C6-N7-O8,118.2
C6-N7-O9,117.2
O8-N7-O9,124.6